Conformers (calculated, isolated molecules, atoms numbered as in the SMILES, hydrogens last, machine-learned potential, ±0.004 eV)

O=C(NC1CCC1)c1nccnn1:

conformer,shape,relative energy (eV)
1,O1-C2-N3-C4 0°; C2-N3-C4-C5 -129°; O1-C2-C8-N9 1°,0.000
2,O1-C2-N3-C4 0°; C2-N3-C4-C5 54°; O1-C2-C8-N9 0°,0.027
3,O1-C2-N3-C4 1°; C2-N3-C4-C5 -133°; O1-C2-C8-N9 -178°,0.073
4,O1-C2-N3-C4 0°; C2-N3-C4-C5 -174°; O1-C2-C8-N9 -3°,0.079

O=C(N[C@H]1CC[C@H]1C(=O)O)c1cccnc1:

conformer,shape,relative energy (eV)
1,O1-C2-N3-C4 -3°; C2-N3-C4-C5 132°; C6-C7-C8-O9 80°; C7-C8-O10-H24 177°; O1-C2-C11-C12 16°; hydrogen bond N3-H···O9 2.15 Å,0.000
2,O1-C2-N3-C4 -2°; C2-N3-C4-C5 124°; C6-C7-C8-O9 84°; C7-C8-O10-H24 177°; O1-C2-C11-C12 8°; hydrogen bond N3-H···O9 2.13 Å,0.001
3,O1-C2-N3-C4 -3°; C2-N3-C4-C5 131°; C6-C7-C8-O9 83°; C7-C8-O10-H24 177°; O1-C2-C11-C12 -159°; hydrogen bond N3-H···O9 2.14 Å,0.025
4,O1-C2-N3-C4 4°; C2-N3-C4-C5 -171°; C6-C7-C8-O9 1°; C7-C8-O10-H24 -8°; O1-C2-C11-C12 19°; hydrogen bond O10-H···O1 1.94 Å,0.046
5,O1-C2-N3-C4 0°; C2-N3-C4-C5 78°; C6-C7-C8-O9 62°; C7-C8-O10-H24 178°; O1-C2-C11-C12 8°; hydrogen bond N3-H···O9 1.98 Å,0.062

O=C(N[C@H]1CC[C@H]1[C@H](c1ccnnn1)C(F)(F)F)c1nnn[nH]1:

conformer,shape,relative energy (eV)
1,O1-C2-N3-C4 -2°; C2-N3-C4-C5 174°; C6-C7-C8-C9 49°; C7-C8-C9-C10 124°; C7-C8-C15-F16 -179°,0.000
2,O1-C2-N3-C4 -6°; C2-N3-C4-C5 -43°; C6-C7-C8-C9 -52°; C7-C8-C9-C10 146°; C7-C8-C15-F16 65°,0.001
3,O1-C2-N3-C4 2°; C2-N3-C4-C5 136°; C6-C7-C8-C9 -53°; C7-C8-C9-C10 -77°; C7-C8-C15-F16 56°,0.011
4,O1-C2-N3-C4 -7°; C2-N3-C4-C5 156°; C6-C7-C8-C9 173°; C7-C8-C9-C10 -114°; C7-C8-C15-F16 -60°,0.023
5,O1-C2-N3-C4 -2°; C2-N3-C4-C5 -41°; C6-C7-C8-C9 -51°; C7-C8-C9-C10 -53°; C7-C8-C15-F16 -57°,0.029

O=C(N[C@H]1CC[C@H]1[C@@H](c1ccnnn1)C(F)(F)F)c1nnn[nH]1:

conformer,shape,relative energy (eV)
1,O1-C2-N3-C4 3°; C2-N3-C4-C5 173°; C6-C7-C8-C9 174°; C7-C8-C9-C10 57°; C7-C8-C15-F16 -48°,0.000
2,O1-C2-N3-C4 -11°; C2-N3-C4-C5 154°; C6-C7-C8-C9 162°; C7-C8-C9-C10 -148°; C7-C8-C15-F16 -59°,0.048
3,O1-C2-N3-C4 2°; C2-N3-C4-C5 -44°; C6-C7-C8-C9 160°; C7-C8-C9-C10 -155°; C7-C8-C15-F16 56°,0.061
4,O1-C2-N3-C4 -3°; C2-N3-C4-C5 149°; C6-C7-C8-C9 162°; C7-C8-C9-C10 -144°; C7-C8-C15-F16 -62°,0.065
5,O1-C2-N3-C4 1°; C2-N3-C4-C5 -48°; C6-C7-C8-C9 159°; C7-C8-C9-C10 57°; C7-C8-C15-F16 -61°,0.100